## Calculated conformers (gas phase, atoms numbered as in the SMILES, hydrogens last, from a machine-learned potential, ±0.4 kJ/mol)

### COCSc1c(/C(=C/C#N)C(C)C)nn(C(F)(F)C(N)=O)c1Cl

conformer: shape | ΔE (kJ/mol)
1: C1-O2-C3-S4 -70°; O2-C3-S4-C5 -61°; C3-S4-C5-C6 -71°; C5-C6-C7-C8 -35°; C6-C7-C11-C12 -48° | 0.0
2: C1-O2-C3-S4 74°; O2-C3-S4-C5 69°; C3-S4-C5-C6 -80°; C5-C6-C7-C8 -43°; C6-C7-C11-C12 -45° | 0.3
3: C1-O2-C3-S4 -67°; O2-C3-S4-C5 -50°; C3-S4-C5-C6 -60°; C5-C6-C7-C8 -42°; C6-C7-C11-C12 -46° | 5.4
4: C1-O2-C3-S4 70°; O2-C3-S4-C5 61°; C3-S4-C5-C6 68°; C5-C6-C7-C8 37°; C6-C7-C11-C12 -78° | 5.6
5: C1-O2-C3-S4 69°; O2-C3-S4-C5 37°; C3-S4-C5-C6 64°; C5-C6-C7-C8 -78°; C6-C7-C11-C12 -49° | 13.4

### COCSc1ccc(Cl)cc1O

1: C1-O2-C3-S4 -74°; O2-C3-S4-C5 -83°; C3-S4-C5-C6 -124°; C10-C11-O12-H21 161°; hydrogen bond O12-H···O2 1.79 Å | 0.0
2: C1-O2-C3-S4 -71°; O2-C3-S4-C5 -70°; C3-S4-C5-C6 85°; C10-C11-O12-H21 178° | 3.8
3: C1-O2-C3-S4 174°; O2-C3-S4-C5 -81°; C3-S4-C5-C6 -117°; C10-C11-O12-H21 164°; hydrogen bond O12-H···O2 1.83 Å | 3.9
4: C1-O2-C3-S4 76°; O2-C3-S4-C5 71°; C3-S4-C5-C6 86°; C10-C11-O12-H21 180° | 5.0
5: C1-O2-C3-S4 -175°; O2-C3-S4-C5 74°; C3-S4-C5-C6 -86°; C10-C11-O12-H21 -177° | 11.5